**Calculated isomers of C11H18ClN5O3 (isolated molecules, 298.15 K, from a machine-learned potential, ±0.3 kcal/mol)**

isomer: ΔH relative to the lowest isomer listed (kcal/mol)
ON[C@]12CCC[C@H]1N[C@](Cl)([C@H](O)Oc1nnc[nH]1)CC2: 2.3
ON[C@]12CCC[C@H]1N[C@@](Cl)([C@H](O)Oc1nnc[nH]1)CC2: 0.0
ON[C@]12CCC[C@H]1N[C@@](Cl)([C@@H](O)Oc1nnc[nH]1)CC2: 4.2
ON[C@]12CCC[C@H]1N[C@](Cl)([C@@H](O)Oc1nnc[nH]1)CC2: 1.4